Calculated bond lengths and angles (gas phase, atoms numbered as in the SMILES, hydrogens last)

COCC(=N)CC(F)F

bond    length (Å)
C1-O2   1.411
O2-C3   1.399
C3-C4   1.504
C4=N5   1.269
C4-C6   1.507
C6-C7   1.506
C7-F8   1.357
C7-F9   1.364
C1-H10  1.093
C1-H11  1.085
C1-H12  1.093
C3-H13  1.098
C3-H14  1.099
N5-H15  1.020
C6-H16  1.090
C6-H17  1.088
C7-H18  1.088

angle     value (degrees)
C1-O2-C3  112.0
O2-C3-C4  109.6
C3-C4-N5  124.8
C3-C4-C6  116.1
N5-C4-C6  119.0
C4-C6-C7  110.3
C6-C7-F8  110.0
C6-C7-F9  109.9
F8-C7-F9  106.8

COCC(=N)CCCO

bond    length (Å)
C1-O2   1.411
O2-C3   1.399
C3-C4   1.504
C4=N5   1.273
C4-C6   1.503
C6-C7   1.535
C7-C8   1.526
C8-O9   1.412
C1-H10  1.093
C1-H11  1.093
C1-H12  1.085
C3-H13  1.098
C3-H14  1.099
N5-H15  1.019
C6-H16  1.091
C6-H17  1.088
C7-H18  1.090
C7-H19  1.093
C8-H20  1.089
C8-H21  1.094
O9-H22  0.968

angle     value (degrees)
C1-O2-C3  111.8
O2-C3-C4  110.1
C3-C4-N5  123.7
C3-C4-C6  116.3
N5-C4-C6  120.0
C4-C6-C7  112.8
C6-C7-C8  112.9
C7-C8-O9  112.7

COCC(=N)COC(F)(F)F

bond    length (Å)
C1-O2   1.412
O2-C3   1.400
C3-C4   1.506
C4=N5   1.268
C4-C6   1.501
C6-O7   1.439
O7-C8   1.338
C8-F9   1.320
C8-F10  1.339
C8-F11  1.336
C1-H12  1.093
C1-H13  1.085
C1-H14  1.093
C3-H15  1.098
C3-H16  1.096
N5-H17  1.020
C6-H18  1.091
C6-H19  1.086

angle       value (degrees)
C1-O2-C3    111.8
O2-C3-C4    108.8
C3-C4-N5    125.2
C3-C4-C6    116.7
N5-C4-C6    118.1
C4-C6-O7    108.0
C6-O7-C8    114.9
O7-C8-F9    108.4
O7-C8-F10   112.4
O7-C8-F11   112.6
F9-C8-F10   108.2
F9-C8-F11   108.6
F10-C8-F11  106.6

COCC(=N)Cc1ccc([N+](=O)[O-])cc1

bond     length (Å)
C1-O2    1.411
O2-C3    1.399
C3-C4    1.507
C4=N5    1.270
C4-C6    1.507
C6-C7    1.510
C7:C8    1.397
C8:C9    1.387
C9:C10   1.388
C10-N11  1.468
N11=O12  1.222
N11-O13  1.222
C10:C14  1.384
C14:C15  1.389
C15:C7   1.394
C1-H16   1.093
C1-H17   1.085
C1-H18   1.093
C3-H19   1.099
C3-H20   1.098
N5-H21   1.021
C6-H22   1.092
C6-H23   1.089
C8-H24   1.082
C9-H25   1.078
C14-H26  1.078
C15-H27  1.082

angle        value (degrees)
C1-O2-C3     111.9
O2-C3-C4     109.7
C3-C4-N5     124.5
C3-C4-C6     115.5
N5-C4-C6     120.0
C4-C6-C7     111.3
C6-C7-C8     119.6
C6-C7-C15    121.2
C8-C7-C15    119.2
C7-C8-C9     120.8
C8-C9-C10    118.5
C9-C10-N11   118.9
C9-C10-C14   122.3
N11-C10-C14  118.8

COCC(=N)Cc1ccco1

bond     length (Å)
C1-O2    1.410
O2-C3    1.401
C3-C4    1.507
C4=N5    1.269
C4-C6    1.511
C6-C7    1.488
C7:C8    1.357
C8:C9    1.433
C9:C10   1.353
C10:O11  1.362
O11:C7   1.366
C1-H12   1.093
C1-H13   1.094
C1-H14   1.085
C3-H15   1.097
C3-H16   1.098
N5-H17   1.021
C6-H18   1.087
C6-H19   1.092
C8-H20   1.075
C9-H21   1.075
C10-H22  1.074

angle       value (degrees)
C1-O2-C3    111.7
O2-C3-C4    109.6
C3-C4-N5    124.4
C3-C4-C6    116.2
N5-C4-C6    119.4
C4-C6-C7    113.3
C6-C7-C8    133.3
C6-C7-O11   116.7
C8-C7-O11   110.0
C7-C8-C9    106.5
C8-C9-C10   106.1
C9-C10-O11  110.5
C10-O11-C7  107.0

COCC(=N)Cc1ccncc1

bond     length (Å)
C1-O2    1.411
O2-C3    1.400
C3-C4    1.507
C4=N5    1.270
C4-C6    1.507
C6-C7    1.509
C7:C8    1.394
C8:C9    1.388
C9:N10   1.337
N10:C11  1.334
C11:C12  1.391
C12:C7   1.390
C1-H13   1.093
C1-H14   1.094
C1-H15   1.085
C3-H16   1.099
C3-H17   1.098
N5-H18   1.021
C6-H19   1.089
C6-H20   1.092
C8-H21   1.082
C9-H22   1.082
C11-H23  1.083
C12-H24  1.082

angle        value (degrees)
C1-O2-C3     111.7
O2-C3-C4     109.9
C3-C4-N5     124.5
C3-C4-C6     115.4
N5-C4-C6     120.0
C4-C6-C7     111.2
C6-C7-C8     120.6
C6-C7-C12    122.1
C8-C7-C12    117.3
C7-C8-C9     119.1
C8-C9-N10    124.0
C9-N10-C11   116.6
N10-C11-C12  123.8
C11-C12-C7   119.2